# Computed conformers (gas phase, atoms numbered as in the SMILES, hydrogens last, ±0.004 eV)

## CC(=O)N[C@@H](O)/C=C\C(=O)c1ccncc1

| conformer | shape | ΔE (eV) |
| --- | --- | --- |
| 1 | C1-C2-N4-C5 -176°; C2-N4-C5-O6 -54°; N4-C5-O6-H22 52°; N4-C5-C7-C8 81°; C7-C8-C9-O10 -18°; hydrogen bond O6-H···O3 1.97 Å | 0.000 |
| 2 | C1-C2-N4-C5 -176°; C2-N4-C5-O6 -56°; N4-C5-O6-H22 54°; N4-C5-C7-C8 73°; C7-C8-C9-O10 -6°; hydrogen bond O6-H···O3 2.00 Å | 0.018 |
| 3 | C1-C2-N4-C5 169°; C2-N4-C5-O6 59°; N4-C5-O6-H22 -57°; N4-C5-C7-C8 83°; C7-C8-C9-O10 -28°; hydrogen bond O6-H···O3 1.95 Å | 0.054 |
| 4 | C1-C2-N4-C5 -174°; C2-N4-C5-O6 175°; N4-C5-O6-H22 -170°; N4-C5-C7-C8 169°; C7-C8-C9-O10 25°; hydrogen bond O6-H···O10 1.95 Å | 0.080 |
| 5 | C1-C2-N4-C5 -172°; C2-N4-C5-O6 171°; N4-C5-O6-H22 70°; N4-C5-C7-C8 -58°; C7-C8-C9-O10 -33°; hydrogen bond O6-H···O10 1.85 Å | 0.098 |

## C#C[C@@H]1C[C@@H](C(C)=O)CO1

| conformer | shape | ΔE (eV) |
| --- | --- | --- |
| 1 | C4-C5-C6-C7 -166° | 0.000 |
| 2 | C4-C5-C6-C7 -62° | 0.011 |
| 3 | C4-C5-C6-C7 -178° | 0.019 |
| 4 | C4-C5-C6-C7 55° | 0.021 |
| 5 | C4-C5-C6-C7 -93° | 0.039 |

## O=C(Nc1cncs1)N(B(O)O)C1CCC1

| conformer | shape | ΔE (eV) |
| --- | --- | --- |
| 1 | O1-C2-N3-C4 2°; C2-N3-C4-C5 180°; O1-C2-N9-B10 21°; C2-N9-B10-O11 -13°; N9-B10-O11-H20 -1°; hydrogen bond O11-H···O1 1.78 Å | 0.000 |
| 2 | O1-C2-N3-C4 0°; C2-N3-C4-C5 -179°; O1-C2-N9-B10 -176°; C2-N9-B10-O11 174°; N9-B10-O11-H20 178°; hydrogen bond N3-H···O12 1.82 Å | 0.203 |
| 3 | O1-C2-N3-C4 0°; C2-N3-C4-C5 -2°; O1-C2-N9-B10 179°; C2-N9-B10-O11 -179°; N9-B10-O11-H20 -179°; hydrogen bond N3-H···O12 1.81 Å | 0.264 |
| 4 | O1-C2-N3-C4 0°; C2-N3-C4-C5 3°; O1-C2-N9-B10 144°; C2-N9-B10-O11 179°; N9-B10-O11-H20 177° | 0.265 |